Bonds broken and formed, calculated (gas phase, 298.15 K, bond dissociation enthalpies in kJ/mol, from a machine-learned potential, ±2 kJ/mol)

CC=NCBr + chlorine, ClCl → ClCC=NCBr + hydrogen chloride, Cl
Broken: C-H in CC=NCBr 379.5, Cl-Cl in chlorine, ClCl 242.0
Formed: C-Cl in ClCC=NCBr 296.8, H-Cl in hydrogen chloride, Cl 431.1
ΔH = 621.5 - 727.9 = -106.4 kJ/mol

O=[N+]([O-])C=COc1ccccc1 + methane, C → CC=C[N+](=O)[O-] + phenol, Oc1ccccc1
Broken: C-O in O=[N+]([O-])C=COc1ccccc1 343.1, C-H in methane, C 438.0
Formed: C-C in CC=C[N+](=O)[O-] 442.2, O-H in phenol, Oc1ccccc1 366.6
ΔH = 781.1 - 808.8 = -27.7 kJ/mol

CSC1CCCC(Cc2ccccc2)O1 + chloromethane, CCl → CSC1CCCC(C)O1 + chloromethylbenzene, ClCc1ccccc1
Broken: C-C in CSC1CCCC(Cc2ccccc2)O1 328.6, C-Cl in chloromethane, CCl 349.7
Formed: C-C in CSC1CCCC(C)O1 374.5, C-Cl in chloromethylbenzene, ClCc1ccccc1 299.6
ΔH = 678.3 - 674.1 = 4.2 kJ/mol